**Effects of one substituent (computed, isolated molecules, 298.15 K, ±0.5 kcal/mol)**

Bond dissociation enthalpy

| substituent | molecule | product | bond dissociation enthalpy (kcal/mol) |
| --- | --- | --- | --- |
| 2-furyl | O=C(O)N(F)c1ccco1 | O=[C]O + F[N]c1ccco1 | 62.9 |
| ethynyl | C#CN(F)C(=O)O | C#C[N]F + O=[C]O | 66.1 |
| H | O=C(O)NF | O=[C]O + [NH]F | 81.2 |
| methylsulfonyl | CS(=O)(=O)N(F)C(=O)O | CS(=O)(=O)[N]F + O=[C]O | 80.2 |
| methoxycarbonyl | COC(=O)N(F)C(=O)O | COC(=O)[N]F + O=[C]O | 82.5 |
| 2-hydroxyethyl | O=C(O)N(F)CCO | O=[C]O + OCC[N]F | 77.8 |
| bromo | O=C(O)N(F)Br | O=[C]O + F[N]Br | 64.2 |

Proton affinity

| substituent | molecule | product | proton affinity (kcal/mol) |
| --- | --- | --- | --- |
| trifluoromethyl | COC(=O)c1ccnc(C(F)(F)F)c1 | COC(=O)c1cc[nH+]c(C(F)(F)F)c1 | 210.9 |
| carboxy | COC(=O)c1ccnc(C(=O)O)c1 | COC(=O)c1cc[nH+]c(C(=O)O)c1 | 217.3 |
| amino | COC(=O)c1ccnc(N)c1 | COC(=O)c1cc[nH+]c(N)c1 | 224.9 |
| vinyl | C=Cc1cc(C(=O)OC)ccn1 | C=Cc1cc(C(=O)OC)cc[nH+]1 | 223.8 |
| carbamoyl | COC(=O)c1ccnc(C(N)=O)c1 | COC(=O)c1cc[nH+]c(C(N)=O)c1 | 219.4 |
| tert-butyl | COC(=O)c1ccnc(C(C)(C)C)c1 | COC(=O)c1cc[nH+]c(C(C)(C)C)c1 | 227.8 |
| acetoxy | COC(=O)c1ccnc(OC(C)=O)c1 | COC(=O)c1cc[nH+]c(OC(C)=O)c1 | 223.5 |
| benzyl | COC(=O)c1ccnc(Cc2ccccc2)c1 | COC(=O)c1cc[nH+]c(Cc2ccccc2)c1 | 230.1 |
| ethyl | CCc1cc(C(=O)OC)ccn1 | CCc1cc(C(=O)OC)cc[nH+]1 | 226.0 |
| methyl | COC(=O)c1ccnc(C)c1 | COC(=O)c1cc[nH+]c(C)c1 | 224.5 |
| fluoro | COC(=O)c1ccnc(F)c1 | COC(=O)c1cc[nH+]c(F)c1 | 210.3 |
| ethynyl | C#Cc1cc(C(=O)OC)ccn1 | C#Cc1cc(C(=O)OC)cc[nH+]1 | 221.2 |